Computed bond dissociation enthalpies of C=CC(O)C(C)C (gas phase, 298.15 K, machine-learned potential, ±0.4 kcal/mol)

{"bond": "C-C", "radicals_formed": "vinyl radical, [CH]=C + CC(C)[CH]O", "bond_dissociation_enthalpy_kcal_per_mol": 97.5}
{"bond": "C-O", "radicals_formed": "C=C[CH]C(C)C + hydroxyl radical, [OH]", "bond_dissociation_enthalpy_kcal_per_mol": 81.9}
{"bond": "C-C", "radicals_formed": "C=C[CH]O + isopropyl radical, C[CH]C", "bond_dissociation_enthalpy_kcal_per_mol": 69.8}
{"bond": "C-C", "radicals_formed": "C=CC(O)[CH]C + methyl radical, [CH3]", "bond_dissociation_enthalpy_kcal_per_mol": 89.3}
{"bond": "C-H", "radicals_formed": "[CH]=CC(O)C(C)C + hydrogen atom, [H]", "bond_dissociation_enthalpy_kcal_per_mol": 111.1}
{"bond": "C-H", "radicals_formed": "C=[C]C(O)C(C)C + hydrogen atom, [H]", "bond_dissociation_enthalpy_kcal_per_mol": 109.1}
{"bond": "C-H", "radicals_formed": "C=C[C](O)C(C)C + hydrogen atom, [H]", "bond_dissociation_enthalpy_kcal_per_mol": 81.0}
{"bond": "O-H", "radicals_formed": "C=CC([O])C(C)C + hydrogen atom, [H]", "bond_dissociation_enthalpy_kcal_per_mol": 106.5}
{"bond": "C-H", "radicals_formed": "C=CC(O)[C](C)C + hydrogen atom, [H]", "bond_dissociation_enthalpy_kcal_per_mol": 97.6}
{"bond": "C-H", "radicals_formed": "[CH2]C(C)C(O)C=C + hydrogen atom, [H]", "bond_dissociation_enthalpy_kcal_per_mol": 101.7}